Bond lengths and angles, computed (gas phase, atoms numbered as in the SMILES, hydrogens last):

Cc1cccc(/C=C/C(=O)O)c1

bond	length (Å)
C1-C2	1.503
C2:C3	1.399
C3:C4	1.387
C4:C5	1.390
C5:C6	1.396
C6-C7	1.461
C7=C8	1.340
C8-C9	1.472
C9=O10	1.206
C9-O11	1.352
C6:C12	1.401
C12:C2	1.388

angle	value (degrees)
C1-C2-C3	120.4
C1-C2-C12	120.9
C3-C2-C12	118.6
C2-C3-C4	120.7
C3-C4-C5	120.0
C4-C5-C6	120.4
C5-C6-C7	118.5
C5-C6-C12	118.8
C7-C6-C12	122.8
C6-C7-C8	126.9
C7-C8-C9	119.6
C8-C9-O10	126.3
C8-C9-O11	111.3
O10-C9-O11	122.4

Cc1cccc(/C=C\C(=O)O)c1

bond	length (Å)
C1-C2	1.503
C2:C3	1.396
C3:C4	1.389
C4:C5	1.387
C5:C6	1.402
C6-C7	1.463
C7=C8	1.349
C8-C9	1.471
C9=O10	1.208
C9-O11	1.355
C6:C12	1.402
C12:C2	1.391

angle	value (degrees)
C1-C2-C3	120.4
C1-C2-C12	120.4
C3-C2-C12	119.2
C2-C3-C4	120.5
C3-C4-C5	119.8
C4-C5-C6	120.9
C5-C6-C7	115.6
C5-C6-C12	118.4
C7-C6-C12	126.0
C6-C7-C8	136.0
C7-C8-C9	131.1
C8-C9-O10	129.4
C8-C9-O11	109.4
O10-C9-O11	121.2